Heats of reaction (computed, isolated molecules, 298.15 K, machine-learned potential, ±0.8 kcal/mol)

reaction	ΔH (kcal/mol)	Gibbs energy of reaction (kcal/mol)
NCc1csc(CN)n1 + C = CN + Cc1nc(CN)cs1	3.9	1.7
C#Cc1cccc(C(=O)CCc2ccccc2)c1 + ClCl = C#Cc1cccc(C(=O)C(Cl)Cc2ccccc2)c1 + Cl	-27.7	-27.0